**Bond strengths (calculated, isolated molecules, 298.15 K, from a machine-learned potential, ±0.5 kcal/mol)**

COc1ccccc1C#N

bond	radicals formed	bond dissociation enthalpy (kcal/mol)
C-C	COc1[c]cccc1 + [C]#N	133.3
C-H	COc1ccc[c]c1C#N + hydrogen atom, [H]	114.4
C-H	COc1cc[c]cc1C#N + hydrogen atom, [H]	114.3
C-H	COc1[c]cccc1C#N + hydrogen atom, [H]	113.2
C-H	COc1c[c]ccc1C#N + hydrogen atom, [H]	112.7
C-O	methoxy radical, C[O] + N#Cc1[c]cccc1	103.3
C-H	[CH2]Oc1ccccc1C#N + hydrogen atom, [H]	98.5
C-O	methyl radical, [CH3] + N#Cc1ccccc1[O]	66.9

COc1ccccc1C(C)C

bond	radicals formed	bond dissociation enthalpy (kcal/mol)
C-H	COc1cc[c]cc1C(C)C + hydrogen atom, [H]	113.3
C-H	COc1c[c]ccc1C(C)C + hydrogen atom, [H]	112.6
C-H	COc1[c]cccc1C(C)C + hydrogen atom, [H]	112.1
C-H	COc1ccc[c]c1C(C)C + hydrogen atom, [H]	111.5
C-H	[CH2]C(C)c1ccccc1OC + hydrogen atom, [H]	102.1
C-O	methoxy radical, C[O] + CC(C)c1[c]cccc1	100.7
C-C	COc1[c]cccc1 + isopropyl radical, C[CH]C	100.2
C-H	[CH2]Oc1ccccc1C(C)C + hydrogen atom, [H]	97.9
C-H	COc1ccccc1[C](C)C + hydrogen atom, [H]	89.7
C-C	C[CH]c1ccccc1OC + methyl radical, [CH3]	75.9
C-O	methyl radical, [CH3] + CC(C)c1ccccc1[O]	62.8

COc1ccccc1C(F)(F)F

bond	radicals formed	bond dissociation enthalpy (kcal/mol)
C-F	COc1ccccc1[C](F)F + fluorine atom, [F]	120.3
C-H	COc1cc[c]cc1C(F)(F)F + hydrogen atom, [H]	114.2
C-H	COc1ccc[c]c1C(F)(F)F + hydrogen atom, [H]	113.9
C-H	COc1[c]cccc1C(F)(F)F + hydrogen atom, [H]	113.0
C-H	COc1c[c]ccc1C(F)(F)F + hydrogen atom, [H]	112.7
C-C	COc1[c]cccc1 + F[C](F)F	109.0
C-O	methoxy radical, C[O] + FC(F)(F)c1[c]cccc1	101.7
C-H	[CH2]Oc1ccccc1C(F)(F)F + hydrogen atom, [H]	98.2
C-O	methyl radical, [CH3] + [O]c1ccccc1C(F)(F)F	66.7